Conformers of CO[C@@H]1C[C@H](NC(C)=O)OC1=O (calculated, isolated molecules, atoms numbered as in the SMILES, hydrogens last, ±0.004 eV)

conformer	shape	relative energy (eV)
1	C1-O2-C3-C4 -176°; C4-C5-N6-C7 153°; C5-N6-C7-C8 171°	0.000
2	C1-O2-C3-C4 -178°; C4-C5-N6-C7 172°; C5-N6-C7-C8 -17°	0.071
3	C1-O2-C3-C4 -167°; C4-C5-N6-C7 149°; C5-N6-C7-C8 174°	0.079
4	C1-O2-C3-C4 -87°; C4-C5-N6-C7 171°; C5-N6-C7-C8 -16°	0.187
5	C1-O2-C3-C4 -73°; C4-C5-N6-C7 81°; C5-N6-C7-C8 177°	0.221